**Computed acidities (gas phase, 298.15 K, machine-learned potential, ±0.5 kcal/mol)**

**C=CCN=CCC#N**

{"ion_formed": "C=CCN=C[CH-]C#N", "atom": "C", "deprotonation_enthalpy_kcal_per_mol": 343.7}

**COC(=O)c1cc(C2CC2)n[nH]1**

{"ion_formed": "COC(=O)c1cc(C2CC2)n[n-]1", "atom": "N", "deprotonation_enthalpy_kcal_per_mol": 345.5}

**OCc1ccnnc1**

{"ion_formed": "[O-]Cc1ccnnc1", "atom": "O", "deprotonation_enthalpy_kcal_per_mol": 357.3}

**C#Cc1cc(C(=O)OC)cc(S(C)(=O)=O)c1**

{"ion_formed": "C#Cc1cc(C(=O)OC)cc(S([CH2-])(=O)=O)c1", "atom": "C", "deprotonation_enthalpy_kcal_per_mol": 357.0}
{"ion_formed": "[C-]#Cc1cc(C(=O)OC)cc(S(C)(=O)=O)c1", "atom": "C", "deprotonation_enthalpy_kcal_per_mol": 359.6}

**CC1NCCC1C(N)=O**

{"ion_formed": "CC1NCCC1C([NH-])=O", "atom": "N", "deprotonation_enthalpy_kcal_per_mol": 358.1}
{"ion_formed": "CC1[N-]CCC1C(N)=O", "atom": "N", "deprotonation_enthalpy_kcal_per_mol": 372.4}
{"ion_formed": "CC1NCC[C-]1C(N)=O", "atom": "C", "deprotonation_enthalpy_kcal_per_mol": 372.7}

**C#Cc1cccc(C(=O)CCN)c1**

{"ion_formed": "C#Cc1cccc(C(=O)[CH-]CN)c1", "atom": "C", "deprotonation_enthalpy_kcal_per_mol": 355.4}
{"ion_formed": "[C-]#Cc1cccc(C(=O)CCN)c1", "atom": "C", "deprotonation_enthalpy_kcal_per_mol": 365.1}
{"ion_formed": "C#Cc1cccc(C(=O)CC[NH-])c1", "atom": "N", "deprotonation_enthalpy_kcal_per_mol": 382.5}